**Proton affinities (computed, gas phase, 298.15 K, from a machine-learned potential, ±2 kJ/mol)**

CN(C)CC=CCC#N:

| ion formed | atom | proton affinity (kJ/mol) |
| --- | --- | --- |
| C[NH+](C)CC=CCC#N | N | 948 |
| CN(C)CC=CCC#[NH+] | N | 818 |

CN(C)CC=CCC(=O)OO:

| ion formed | atom | proton affinity (kJ/mol) |
| --- | --- | --- |
| C[NH+](C)CC=CCC(=O)OO | N | 985 |

CN(C)CC=CCC(C)(C)C:

| ion formed | atom | proton affinity (kJ/mol) |
| --- | --- | --- |
| C[NH+](C)CC=CCC(C)(C)C | N | 973 |

CN(C)CC=CCC1CC1:

| ion formed | atom | proton affinity (kJ/mol) |
| --- | --- | --- |
| C[NH+](C)CC=CCC1CC1 | N | 972 |

CN(C)CC=CCCN:

| ion formed | atom | proton affinity (kJ/mol) |
| --- | --- | --- |
| C[NH+](C)CC=CCCN | N | 987 |

CN(C)CC=CCCO:

| ion formed | atom | proton affinity (kJ/mol) |
| --- | --- | --- |
| C[NH+](C)CC=CCCO | N | 1005 |